**Computed bond dissociation enthalpy by substituent (gas phase, 298.15 K, ±1.8 kJ/mol)**

substituent	molecule	product	bond dissociation enthalpy (kJ/mol)
bromo	C=CCCCCBr	C=CCCC[CH]Br + [H]	412
H	C=CCCCC	[CH2]CCCC=C + [H]	424
formyl	C=CCCCCC=O	C=CCCC[CH]C=O + [H]	378
acetoxy	C=CCCCCOC(C)=O	C=CCCC[CH]OC(C)=O + [H]	409
mercapto	C=CCCCCS	C=CCCC[CH]S + [H]	392
hydroxymethyl	C=CCCCCCO	C=CCCC[CH]CO + [H]	415
carboxy	C=CCCCCC(=O)O	C=CCCC[CH]C(=O)O + [H]	394
2-hydroxyethyl	C=CCCCCCCO	C=CCCC[CH]CCO + [H]	409
cyclopropyl	C=CCCCCC1CC1	C=CCCC[CH]C1CC1 + [H]	407
dimethylamino	C=CCCCCN(C)C	C=CCCC[CH]N(C)C + [H]	386
methoxy	C=CCCCCOC	C=CCCC[CH]OC + [H]	398
amino	C=CCCCCN	C=CCCC[CH]N + [H]	385